# Geometry of CO[C@]1(C=O)C[C@]23C[C@@H](CN)[C@@H](O)S[C@@H]2CO[C@@]31C, C13H21NO4S, calculated (gas phase, Å, at the energy minimum)

Rotational constants (GHz): 0.606, 0.271, 0.225

40
CO[C@]1(C=O)C[C@]23C[C@@H](CN)[C@@H](O)S[C@@H]2CO[C@@]31C
C -4.12 -1.23 -0.59
C 2.97 2.17 0.17
C -1.32 -0.75 0.48
C -0.82 0.31 -1.37
H 2.37 3.08 0.28
H 1.68 1.50 -1.37
C -1.57 -0.52 1.95
H 4.31 2.36 1.72
H 2.87 1.77 2.18
N 3.56 1.74 1.45
C -0.42 -2.52 -0.76
C 0.73 -1.57 -0.49
H -2.56 -0.89 2.22
H 1.30 0.29 1.41
H -0.83 -1.05 2.53
H -0.63 1.35 -1.60
O -3.07 -0.68 -1.36
O -1.39 -2.15 0.23
H 3.78 -0.05 0.86
O 3.54 -0.77 0.24
C 2.93 -0.14 -0.86
C 0.92 0.73 0.48
H -4.65 -0.46 -0.01
C 0.00 -0.27 -0.19
C 2.09 1.08 -0.44
H 0.37 1.64 0.74
H -3.78 1.53 -0.53
S 1.96 -1.37 -1.78
C -2.14 0.04 -0.61
H -0.17 -3.57 -0.59
H -4.82 -1.68 -1.28
H 1.25 -1.89 0.41
C -2.76 1.35 -0.15
O -2.18 2.18 0.52
H 3.68 0.20 -1.59
H 3.79 2.40 -0.51
H -0.77 -0.28 -2.29
H -3.74 -1.99 0.10
H -0.83 -2.40 -1.76
H -1.52 0.54 2.19